## Geometry, computed (gas phase, Å, at the energy minimum)

30
C7H10N6O5S2
C 1.22 1.17 0.15
C 2.35 -2.11 2.37
S 0.43 1.55 -1.37
H 2.93 -2.83 2.94
H 4.31 -1.30 0.57
H -5.91 1.72 -2.03
N 1.15 1.94 1.25
O 0.17 2.95 -1.41
H -3.33 -1.03 0.26
S -4.56 0.02 -2.53
C 3.11 -0.80 2.29
N -1.45 -0.01 -0.10
H 4.98 0.02 1.56
C -2.75 -0.40 -0.39
H 3.23 -0.36 3.28
N 2.29 0.19 1.58
O -4.19 -0.37 -3.84
H 1.39 -1.97 2.86
N -5.10 1.55 -2.60
C -1.12 0.73 -1.10
H 5.07 -1.65 2.14
H 2.18 -2.51 1.37
N 1.93 0.06 0.32
N 1.84 1.30 2.16
H -5.13 1.92 -3.53
C -3.10 0.15 -1.58
C 4.45 -0.94 1.59
O -2.06 0.88 -2.06
O -5.44 -0.75 -1.71
O 1.11 0.87 -2.42
SMILES: CC(C)n1nnc(S(=O)(=O)c2ncc(S(N)(=O)=O)o2)n1

45
C14H22F2N6O
H -1.39 -1.55 -1.46
N 1.05 0.50 -1.46
F 2.39 -2.20 0.25
H 2.65 1.20 2.78
N -1.38 0.70 2.72
C 0.49 -0.59 -3.75
H 3.31 -1.80 1.98
H -2.93 2.78 2.09
H -0.65 -2.46 -3.69
N 2.05 0.39 2.77
H 1.05 -1.57 -1.88
C 2.32 0.98 -1.63
N 3.05 0.41 -2.65
H 1.31 -1.02 -4.32
C -2.74 0.64 2.22
C 0.55 -0.65 -2.20
H 0.75 1.89 0.03
H -1.50 0.07 -2.21
C 0.72 0.69 3.12
H 0.32 0.43 -4.08
H -3.35 0.58 3.12
C -3.09 1.91 1.46
C -0.83 -1.39 -3.66
C -0.19 0.40 2.15
C 0.46 -0.07 0.89
C -2.94 -0.61 1.38
H -4.13 1.89 1.16
C 0.34 0.92 -0.27
C 1.94 -0.21 1.42
N 0.12 1.14 4.23
H -3.98 -0.70 1.10
H -2.35 -0.57 0.47
N -1.17 1.15 3.98
H 2.64 0.28 0.74
H -2.47 2.01 0.57
F 1.43 -2.38 2.20
H -2.65 -1.50 1.94
C 2.34 -1.66 1.51
H -1.62 -1.14 -4.36
H -0.71 1.06 -0.51
H 4.02 0.67 -2.62
H 0.10 -1.05 0.57
C -0.97 -0.88 -2.21
O 2.79 1.89 -0.95
H 2.86 -0.54 -2.92
SMILES: CC(C)n1nnc2c1[C@@H](CN(C(N)=O)C1CCC1)[C@H](C(F)F)N2

21
C4H9BN4O3
H -2.19 2.21 0.33
N -1.59 -1.00 -1.88
B 2.51 -1.33 -1.13
H -1.38 0.81 2.99
H 0.40 0.87 1.22
O 3.73 -1.18 -0.57
N -1.88 -0.22 -0.89
C -1.45 0.20 2.09
C -1.15 2.25 0.64
H 4.40 -1.66 -1.05
H -1.07 -0.80 2.31
C 0.25 -0.66 -0.87
O 2.30 -2.07 -2.23
N -0.72 0.01 -0.23
H -2.50 0.11 1.80
C -0.66 0.85 0.97
O 1.50 -0.62 -0.45
N -0.26 -1.29 -1.90
H 1.36 -2.07 -2.51
H -0.56 2.69 -0.16
H -1.07 2.88 1.52
SMILES: CC(C)n1nnnc1OB(O)O

23
C5H7N7O2S2
N 1.94 -2.54 -1.74
S -1.39 -1.76 0.04
C -0.03 1.36 -0.24
N 0.09 -3.87 -0.83
N 1.02 -1.80 -1.21
S 1.49 -4.13 -1.60
N -0.06 0.50 0.96
H -0.84 3.08 0.79
O -1.97 -0.92 -0.96
C -0.57 -0.72 1.19
H 1.67 2.53 0.39
H -1.07 3.09 -0.97
N 0.47 0.92 2.11
H -0.30 0.71 -1.06
H 2.08 1.07 -0.53
O -2.13 -2.73 0.75
N -0.34 -1.07 2.44
N 0.30 -0.02 2.99
H 1.40 2.48 -1.35
H -2.07 2.04 0.04
C 0.01 -2.57 -0.71
C 1.37 1.89 -0.44
C -1.07 2.46 -0.08
SMILES: CC(C)n1nnnc1S(=O)(=O)c1nnsn1